# Geometry and vibrations of c1cc2ccc(Oc3ccc4c(c3)CCC4)cc2cn1, C18H15NO, calculated (isolated molecules, Å, at the energy minimum)

35
c1cc2ccc(Oc3ccc4c(c3)CCC4)cc2cn1 C18H15NO
C 0.18 -4.67 -3.15
C -1.09 -4.45 -2.68
C -1.36 -3.29 -1.93
C -2.64 -2.97 -1.40
C -2.82 -1.83 -0.68
C -1.74 -0.95 -0.44
O -2.06 0.16 0.29
C -1.05 1.07 0.53
C -0.87 2.12 -0.36
C 0.12 3.08 -0.10
C 0.89 2.96 1.05
C 0.70 1.90 1.93
C -0.28 0.94 1.68
C 1.67 1.98 3.08
C 2.12 3.45 3.02
C 2.01 3.84 1.54
C -0.49 -1.22 -0.94
C -0.29 -2.40 -1.69
C 0.98 -2.74 -2.22
N 1.22 -3.82 -2.93
H 0.42 -5.55 -3.73
H -1.88 -5.16 -2.89
H -3.46 -3.65 -1.58
H -3.79 -1.57 -0.27
H -1.50 2.19 -1.23
H 0.26 3.90 -0.78
H -0.45 0.11 2.35
H 1.23 1.71 4.03
H 2.51 1.31 2.90
H 1.43 4.06 3.60
H 3.12 3.60 3.43
H 2.94 3.61 1.00
H 1.82 4.90 1.39
H 0.34 -0.55 -0.76
H 1.81 -2.07 -2.05

Harmonic vibrations (cm^-1): 12, 33, 40, 105, 124, 168, 182, 215, 242, 267, 316, 326, 391, 406, 431, 452, 474, 478, 506, 526, 546, 580, 608, 631, 657, 659, 715, 736, 767, 783, 791, 802, 811, 844, 854, 872, 876, 885, 904, 926, 928, 948, 959, 964, 978, 983, 988, 1022, 1057, 1066, 1106, 1143, 1150, 1155, 1164, 1183, 1212, 1217, 1235, 1247, 1270, 1280, 1288, 1295, 1299, 1323, 1346, 1354, 1367, 1387, 1432, 1456, 1461, 1485, 1487, 1489, 1509, 1523, 1544, 1618, 1631, 1636, 1659, 1677, 3029, 3032, 3055, 3097, 3099, 3117, 3145, 3180, 3182, 3184, 3192, 3197, 3198, 3205, 3208
Zero-point energy: 745.2 kJ/mol
Entropy at 298.15 K (vibrations below 60 cm^-1 counted as 60): 512.9 J/(mol K)
Rotational constants (GHz): 0.811, 0.164, 0.150